# Calculated reaction enthalpies from bond strengths (gas phase, 298.15 K, bond dissociation enthalpies in kJ/mol, ±3 kJ/mol)

CC(=O)Oc1nc2ccc(CN)cc2[nH]1 + chlorine (ClCl) -> hydrogen chloride (Cl) + NCc1ccc2nc(OC(=O)CCl)[nH]c2c1; broken H-C in CC(=O)Oc1nc2ccc(CN)cc2[nH]1 410.3, Cl-Cl in chlorine (ClCl) 242.0; formed H-Cl in hydrogen chloride (Cl) 431.1, C-Cl in NCc1ccc2nc(OC(=O)CCl)[nH]c2c1 313.5; ΔH 652.3 - 744.6 = -92.3 kJ/mol